## Isomers, calculated (gas phase, 298.15 K)

### C14H25N3S (±0.3 kcal/mol)

isomer,enthalpy above the lowest of these (kcal/mol)
C[C@H]([C@H]1CNC[C@@H]2SC[C@@H]12)N1CC[C@@H]2CNC[C@@H]21,0.0
C[C@H]([C@H]1CNC[C@@H]2SC[C@H]12)N1CC[C@@H]2CNC[C@H]21,5.8
C[C@H]([C@H]1CNC[C@@H]2SC[C@@H]12)N1CC[C@H]2CNC[C@@H]21,10.8

### C12H13BN4O4S (±0.3 kcal/mol)

isomer,enthalpy above the lowest of these (kcal/mol)
O=[N+]([O-])[C@H]1CCc2cc(B(O)O)cnc2[C@H]1Cc1nncs1,0.0
O=[N+]([O-])[C@H]1CCc2cc(B(O)O)cnc2[C@@H]1Cc1nncs1,0.4

### C6H12N4S (±0.5 kcal/mol)

isomer,enthalpy above the lowest of these (kcal/mol)
CC(C)(C)c1nsnc1NN,0.0
CC(C)(C)NCc1nnns1,14.2

### C8H11N7O4 (±0.3 kcal/mol)

isomer,enthalpy above the lowest of these (kcal/mol)
COC(=O)[C@H]1CC[C@@H](/N=N/c2nnn[nH]2)[C@@H]1[N+](=O)[O-],0.0
COC(=O)[C@H]1CC[C@@H](/N=N/c2nnn[nH]2)[C@H]1[N+](=O)[O-],1.7

### C9H8F5NO3S (±0.8 kcal/mol)

isomer,enthalpy above the lowest of these (kcal/mol)
Cc1cc(C(F)F)c(S(N)(=O)=O)cc1OC(F)(F)F,0.0
CC(C)[C@H](OC(F)(F)F)c1c(F)sc(F)c1[N+](=O)[O-],87.9

### C8H11N3O (±0.5 kcal/mol)

isomer,enthalpy above the lowest of these (kcal/mol)
CN(C)c1cccc(C(N)=O)n1,0.0
OC[C@H]1CCc2cncnc2N1,6.6
CN(C)c1ccncc1C(N)=O,10.6
CN(C)c1cnccc1C(N)=O,12.0
CC(=O)c1nccc(N(C)C)n1,17.6
N=C(Cc1ccncc1)OCN,18.9
C=C[C@H](CC#N)N/C=C\C(N)=O,24.9
C(=N\c1nnco1)/C1CCCC1,42.8
C1C[C@H]2c3n[nH]nc3C[C@H]2CO1,43.5
NC/C(=N\O)c1ccc(N)cc1,44.8
CN(C)c1ccnc(/C=N/O)c1,56.4
CC(C)(C)c1cc(C=O)nnn1,56.5

### C12H11F3O (±0.7 kcal/mol)

isomer,enthalpy above the lowest of these (kcal/mol)
C=C(C)CC(=O)c1ccc(C(F)(F)F)cc1,0.0
O=C(Cc1ccc(C(F)(F)F)cc1)C1CC1,6.3
O=C(CC1CC1)c1ccc(C(F)(F)F)cc1,9.3

### C7H16N6O3 (±0.3 kcal/mol)

isomer,enthalpy above the lowest of these (kcal/mol)
NN[C@H]1CCCN(C(N)=O)[C@H]([N+](=O)[O-])NC1,0.0
NN[C@H]1CCCN(C(N)=O)[C@@H]([N+](=O)[O-])NC1,0.1